**Computed geometry (isolated molecules, Å, at the energy minimum)**

37
C13H19NO3S
H -1.640 0.906 -2.038
H -1.759 -0.717 -1.402
H 0.203 2.957 -1.502
H 1.765 -1.978 0.027
C -2.839 0.735 1.167
C -0.488 2.963 -0.651
H 0.071 -1.391 -2.432
H 0.528 1.926 0.780
H -2.414 1.674 1.499
O 1.559 0.517 1.842
C 0.828 -0.439 1.741
H 1.728 0.518 -0.727
H -3.763 -0.010 -0.620
C -1.702 0.330 -1.113
H 1.753 -0.635 4.178
C 0.921 -1.166 -1.784
C -0.391 0.514 -0.336
H -3.337 1.688 -0.664
S -1.837 -0.614 1.831
H 2.935 -1.313 3.045
N -0.339 1.843 0.267
C 2.151 -1.372 -2.544
O 0.945 -1.534 2.493
H 4.093 -1.697 -3.667
C 3.187 -1.545 -3.136
C 0.866 -2.107 -0.587
H -1.504 3.003 -1.043
C -0.353 -0.580 0.768
H -0.319 3.881 -0.093
C 0.814 0.274 -1.273
H 1.916 -2.407 4.023
C 1.960 -1.459 3.501
O -0.309 -1.867 0.171
H 0.748 0.956 -2.121
H 0.812 -3.147 -0.898
H -3.807 0.590 1.648
C -2.984 0.704 -0.350

Structure: C#C[C@H]1CO[C@]2(C(=O)OC)SCCC[C@]2(NC)C1

37
C13H19NO3S
N -1.223 1.033 -0.272
O -0.164 -1.766 0.645
H -2.136 -1.227 0.346
H 4.041 0.397 0.807
C -0.944 -0.022 4.178
C -1.144 -1.488 -1.564
C 0.110 0.432 -0.480
C 0.055 -0.528 -1.667
O -0.632 -0.613 2.911
H -1.129 2.602 -1.751
H -0.573 -4.480 -3.716
C -1.373 -1.870 -0.089
C 0.387 -0.478 0.761
H -0.038 0.337 4.658
H 2.718 1.339 1.510
O 0.198 1.375 2.287
C 2.980 0.631 0.723
H -1.959 1.124 -2.243
H 0.933 1.996 -1.672
H -2.719 2.210 -1.093
H -1.400 -0.814 4.760
H 0.969 2.316 0.055
H -1.634 0.808 4.048
H -2.046 -0.981 -1.911
C -1.766 1.785 -1.400
H 3.215 2.071 -0.850
C -0.930 -2.659 -2.413
H -1.143 1.667 0.514
S 2.148 -0.940 1.001
H 0.012 0.025 -2.606
C -0.740 -3.627 -3.108
H 2.876 0.436 -1.408
C 2.624 1.175 -0.646
H -1.666 -2.911 0.002
C 1.150 1.549 -0.701
H 0.975 -1.111 -1.676
C -0.033 0.208 2.058

Structure: C#C[C@H]1CO[C@@]2(C(=O)OC)SCCC[C@@]2(NC)C1

18
C6H11F
C 1.253 -0.266 -0.357
H -0.561 1.945 -1.575
C 0.098 1.480 -0.844
H 1.702 -0.050 0.615
H -2.016 0.360 0.870
H -1.669 -1.607 2.349
H -0.762 -0.492 -1.133
H 1.387 0.584 -2.367
H -0.495 0.460 1.750
C -1.020 -0.081 0.957
C -1.156 -1.519 1.392
C 1.450 0.915 -1.332
H 2.336 1.534 -1.211
C -0.258 0.064 -0.342
H 1.563 -1.257 -0.680
F -1.906 -2.226 0.455
H 0.238 2.162 -0.004
H -0.183 -2.007 1.457

Structure: FCCC1CCC1